Calculated deprotonation enthalpies of CN(C)c1cnc(C(=O)Nc2ccncc2N(C)C)[nH]1 (isolated molecules, 298.15 K, machine-learned potential, ±3 kJ/mol)

| ion formed | atom | deprotonation enthalpy (kJ/mol) |
| --- | --- | --- |
| CN(C)c1cnc(C(=O)Nc2ccncc2N(C)C)[n-]1 | N | 1394.2 |
| CN(C)c1cnc(C(=O)[N-]c2ccncc2N(C)C)[nH]1 | N | 1447.8 |